Conformers of CN(C)/C=C(\O)CP(C)C (calculated, gas phase, atoms numbered as in the SMILES, hydrogens last, machine-learned potential, ±0.004 eV):

conformer	shape	ΔE (eV)
1	C1-N2-C4-C5 118°; C4-C5-O6-H18 0°; C4-C5-C7-P8 96°; C5-C7-P8-C9 43°	0.000
2	C1-N2-C4-C5 -115°; C4-C5-O6-H18 -2°; C4-C5-C7-P8 -110°; C5-C7-P8-C9 33°	0.000
3	C1-N2-C4-C5 -115°; C4-C5-O6-H18 -1°; C4-C5-C7-P8 -93°; C5-C7-P8-C9 63°	0.000
4	C1-N2-C4-C5 -120°; C4-C5-O6-H18 1°; C4-C5-C7-P8 103°; C5-C7-P8-C9 55°	0.004
5	C1-N2-C4-C5 -115°; C4-C5-O6-H18 0°; C4-C5-C7-P8 -105°; C5-C7-P8-C9 177°	0.025